**Vibrations of OCCc1nc(Cl)no1, C4H5ClN2O2 (computed, gas phase, harmonic)**

Harmonic vibrations (cm^-1): 41, 115, 143, 212, 284, 341, 387, 466, 525, 529, 653, 705, 739, 878, 928, 948, 1012, 1054, 1078, 1108, 1211, 1231, 1281, 1321, 1399, 1406, 1444, 1470, 1511, 1516, 1614, 3030, 3057, 3106, 3117, 3785
Zero-point energy: 261 kJ/mol
Entropy at 298.15 K (vibrations below 60 cm^-1 counted as 60): 379.0 J/(mol K)
Rotational constants (GHz): 2.786, 0.833, 0.658